**Bond dissociation enthalpy by substituent (calculated, isolated molecules, 298.15 K, from a machine-learned potential, ±0.02 eV)**

| substituent | molecule | product | bond dissociation enthalpy (eV) |
| --- | --- | --- | --- |
| methoxy | COc1ccc(Cc2ccccc2)nc1 | COc1c[c]c(Cc2ccccc2)nc1 + [H] | 4.881 |
| ethyl | CCc1ccc(Cc2ccccc2)nc1 | CCc1c[c]c(Cc2ccccc2)nc1 + [H] | 4.884 |
| methylthio | CSc1ccc(Cc2ccccc2)nc1 | CSc1c[c]c(Cc2ccccc2)nc1 + [H] | 4.890 |
| mercapto | Sc1ccc(Cc2ccccc2)nc1 | Sc1c[c]c(Cc2ccccc2)nc1 + [H] | 4.895 |
| ethynyl | C#Cc1ccc(Cc2ccccc2)nc1 | C#Cc1c[c]c(Cc2ccccc2)nc1 + [H] | 4.900 |
| formyl | O=Cc1ccc(Cc2ccccc2)nc1 | O=Cc1c[c]c(Cc2ccccc2)nc1 + [H] | 4.907 |
| carboxy | O=C(O)c1ccc(Cc2ccccc2)nc1 | O=C(O)c1c[c]c(Cc2ccccc2)nc1 + [H] | 4.914 |
| trifluoromethyl | FC(F)(F)c1ccc(Cc2ccccc2)nc1 | FC(F)(F)c1c[c]c(Cc2ccccc2)nc1 + [H] | 4.923 |

| substituent | molecule | product | bond dissociation enthalpy (eV) |
| --- | --- | --- | --- |
| mercapto | CC(CS)C(=O)O | CC([CH]S)C(=O)O + [H] | 4.078 |
| acetamido | CC(=O)NCC(C)C(=O)O | CC(=O)N[CH]C(C)C(=O)O + [H] | 4.090 |
| methoxycarbonyl | COC(=O)CC(C)C(=O)O | COC(=O)[CH]C(C)C(=O)O + [H] | 4.121 |
| carboxy | CC(CC(=O)O)C(=O)O | CC([CH]C(=O)O)C(=O)O + [H] | 4.154 |
| cyclopropyl | CC(CC1CC1)C(=O)O | CC([CH]C1CC1)C(=O)O + [H] | 4.247 |
| ethyl | CCCC(C)C(=O)O | CC[CH]C(C)C(=O)O + [H] | 4.333 |
| 2-oxopropyl | CC(=O)CCC(C)C(=O)O | CC(=O)C[CH]C(C)C(=O)O + [H] | 4.348 |
| H | CC(C)C(=O)O | [CH2]C(C)C(=O)O + [H] | 4.429 |

| substituent | molecule | product | bond dissociation enthalpy (eV) |
| --- | --- | --- | --- |
| mercapto | O=C1CC(S)CCN1Br | O=C1[CH]C(S)CCN1Br + [H] | 4.056 |
| acetyl | CC(=O)C1CCN(Br)C(=O)C1 | CC(=O)C1[CH]C(=O)N(Br)CC1 + [H] | 4.061 |
| methylthio | CSC1CCN(Br)C(=O)C1 | CSC1[CH]C(=O)N(Br)CC1 + [H] | 4.072 |
| isopropyl | CC(C)C1CCN(Br)C(=O)C1 | CC(C)C1[CH]C(=O)N(Br)CC1 + [H] | 4.084 |
| aminomethyl | NCC1CCN(Br)C(=O)C1 | NCC1[CH]C(=O)N(Br)CC1 + [H] | 4.098 |
| carboxy | O=C(O)C1CCN(Br)C(=O)C1 | O=C(O)C1[CH]C(=O)N(Br)CC1 + [H] | 4.107 |
| acetamido | CC(=O)NC1CCN(Br)C(=O)C1 | CC(=O)NC1[CH]C(=O)N(Br)CC1 + [H] | 4.132 |
| trifluoromethyl | O=C1CC(C(F)(F)F)CCN1Br | O=C1[CH]C(C(F)(F)F)CCN1Br + [H] | 4.145 |